Deprotonation enthalpies, computed (gas phase, 298.15 K, ±0.019 eV)

**COC(C)(O)CO**

ion formed	atom	deprotonation enthalpy (eV)
COC(C)([O-])CO	O	15.432
COC(C)(O)C[O-]	O	15.602

**CC#CC1CC1S**

ion formed	atom	deprotonation enthalpy (eV)
CC#CC1CC1[S-]	S	15.106

**N#CC=CCOO**

ion formed	atom	deprotonation enthalpy (eV)
N#CC=CCO[O-]	O	15.410